Computed enthalpies of isomers (isolated molecules, 298.15 K)

C5H5FO4 (±0.02 eV)

isomer,ΔH relative to the lowest isomer listed (eV)
O=C(O)CC(=O)CC(=O)F,0.000
O=C1O[C@@H](C(=O)O)C[C@@H]1F,0.383
COC(=O)C(=O)CC(=O)F,0.757
O=C(/C=C(\O)C(=O)O)CF,0.811
CC(=O)OC(=O)C(=O)CF,1.028
COC(=O)C(=O)C(=O)CF,1.864

C14H21N3O4S2 (±0.014 eV)

isomer,ΔH relative to the lowest isomer listed (eV)
CN(C)/C(=C/c1cscn1)NC(=O)[C@@]1(S(C)(=O)=O)CCCOC1,0.000
CN(C)/C(=C\c1cscn1)NC(=O)[C@@]1(S(C)(=O)=O)CCCOC1,0.206

C6H4BrNO (±0.018 eV)

isomer,ΔH relative to the lowest isomer listed (eV)
O=Cc1cccc(Br)n1,0.000
O=Cc1ccc(Br)nc1,0.042
O=Cc1cc(Br)ccn1,0.046
O=Cc1ccnc(Br)c1,0.093
O=Cc1cccnc1Br,0.098
O=Cc1cnccc1Br,0.177
O=Cc1ccncc1Br,0.209
O=Cc1ncccc1Br,0.235
C=C/C=C(\Br)C(=O)C#N,1.381
C#Cc1cc(N)oc1Br,2.108
CC#Cc1cc(Br)on1,2.913
C#CCc1cc(Br)on1,3.072

C12H12N2O2 (±0.03 eV)

isomer,ΔH relative to the lowest isomer listed (eV)
N#Cc1ccc([C@@H](CC=O)CC(N)=O)cc1,0.000
CC(=O)C[C@@H](Cc1ccc(C#N)cc1)N=O,2.539
N#C[C@@H](Cc1ccc([N+](=O)[O-])cc1)C1CC1,3.860

C9H15NO3 (±0.02 eV)

isomer,ΔH relative to the lowest isomer listed (eV)
C=CCC(=O)[C@@H]1OCNC[C@H]1CO,0.000
CO[C@@H]1CC[C@H]2C[C@@]2([N+](=O)[O-])CC1,2.377

C12H20OS2 (±0.03 eV)

isomer,ΔH relative to the lowest isomer listed (eV)
C1CC[C@@H]2C[C@@H]3SCC[C@H]3O[C@H]2CSC1,0.000
C1CC(O[C@@H]2CS[C@H]3CCCS[C@@H]3C2)C1,0.472